## Conformers (calculated, isolated molecules, atoms numbered as in the SMILES, hydrogens last, ±0.004 eV)

### O=CC[C@H](O)[C@H](O)[SiH3]

conformer	shape	relative energy (eV)
1	O1-C2-C3-C4 7°; C2-C3-C4-O5 -57°; C3-C4-O5-H13 59°; C3-C4-C6-O7 63°; C4-C6-O7-H15 52°; hydrogen bond O5-H···O1 2.04 Å	0.000
2	O1-C2-C3-C4 7°; C2-C3-C4-O5 -62°; C3-C4-O5-H13 64°; C3-C4-C6-O7 -64°; C4-C6-O7-H15 -171°; hydrogen bond O5-H···O1 2.13 Å	0.058
3	O1-C2-C3-C4 18°; C2-C3-C4-O5 67°; C3-C4-O5-H13 -106°; C3-C4-C6-O7 85°; C4-C6-O7-H15 -61°; hydrogen bond O5-H···O7 2.06 Å; hydrogen bond O7-H···O1 1.83 Å	0.070
4	O1-C2-C3-C4 -66°; C2-C3-C4-O5 56°; C3-C4-O5-H13 -18°; C3-C4-C6-O7 60°; C4-C6-O7-H15 62°; hydrogen bond O5-H···O1 1.98 Å	0.091
5	O1-C2-C3-C4 -10°; C2-C3-C4-O5 56°; C3-C4-O5-H13 -56°; C3-C4-C6-O7 -62°; C4-C6-O7-H15 -171°; hydrogen bond O5-H···O1 2.06 Å	0.092

### O=CC[C@H](O)[C@@H](O)[SiH3]

conformer	shape	relative energy (eV)
1	O1-C2-C3-C4 7°; C2-C3-C4-O5 -57°; C3-C4-O5-H13 59°; C3-C4-C6-O7 57°; C4-C6-O7-H15 59°; hydrogen bond O5-H···O1 2.05 Å	0.000
2	O1-C2-C3-C4 4°; C2-C3-C4-O5 -60°; C3-C4-O5-H13 68°; C3-C4-C6-O7 176°; C4-C6-O7-H15 -43°; hydrogen bond O5-H···O1 2.13 Å; hydrogen bond O7-H···O5 2.15 Å	0.008
3	O1-C2-C3-C4 16°; C2-C3-C4-O5 69°; C3-C4-O5-H13 -107°; C3-C4-C6-O7 89°; C4-C6-O7-H15 -64°; hydrogen bond O5-H···O7 2.02 Å; hydrogen bond O7-H···O1 1.83 Å	0.080
4	O1-C2-C3-C4 7°; C2-C3-C4-O5 -61°; C3-C4-O5-H13 63°; C3-C4-C6-O7 -49°; C4-C6-O7-H15 -177°; hydrogen bond O5-H···O1 2.11 Å	0.099
5	O1-C2-C3-C4 94°; C2-C3-C4-O5 59°; C3-C4-O5-H13 -169°; C3-C4-C6-O7 176°; C4-C6-O7-H15 -166°; hydrogen bond O5-H···O7 2.17 Å	0.150

### O=CC[C@H](O)[C@@H](O)c1ccco1

conformer	shape	relative energy (eV)
1	O1-C2-C3-C4 5°; C2-C3-C4-O5 -60°; C3-C4-O5-H17 66°; C3-C4-C6-O7 177°; C4-C6-O7-H19 -42°; hydrogen bond O5-H···O1 2.12 Å; hydrogen bond O7-H···O5 2.13 Å	0.000
2	O1-C2-C3-C4 7°; C2-C3-C4-O5 -58°; C3-C4-O5-H17 61°; C3-C4-C6-O7 67°; C4-C6-O7-H19 49°; hydrogen bond O5-H···O1 2.07 Å; hydrogen bond O7-H···O5 2.18 Å	0.024
3	O1-C2-C3-C4 -14°; C2-C3-C4-O5 57°; C3-C4-O5-H17 -53°; C3-C4-C6-O7 -180°; C4-C6-O7-H19 -40°; hydrogen bond O5-H···O1 2.04 Å; hydrogen bond O7-H···O5 2.18 Å	0.029
4	O1-C2-C3-C4 -11°; C2-C3-C4-O5 56°; C3-C4-O5-H17 -55°; C3-C4-C6-O7 180°; C4-C6-O7-H19 -39°; hydrogen bond O5-H···O1 2.05 Å; hydrogen bond O7-H···O5 2.18 Å	0.045
5	O1-C2-C3-C4 0°; C2-C3-C4-O5 -168°; C3-C4-O5-H17 176°; C3-C4-C6-O7 65°; C4-C6-O7-H19 44°; hydrogen bond O7-H···O5 2.23 Å	0.066

### O=[N+]([O-])[C@H](O)[C@H](O)C[C@@H]1CO1

conformer	shape	relative energy (eV)
1	O1-N2-C4-O5 -153°; N2-C4-O5-H13 -76°; N2-C4-C6-O7 73°; C4-C6-O7-H15 -173°; C4-C6-C8-C9 -174°; hydrogen bond O5-H···O7 2.13 Å; hydrogen bond O7-H···O11 1.92 Å	0.000
2	O1-N2-C4-O5 -108°; N2-C4-O5-H13 -88°; N2-C4-C6-O7 74°; C4-C6-O7-H15 -62°; C4-C6-C8-C9 -69°; hydrogen bond O5-H···O7 2.12 Å; hydrogen bond O7-H···O3 2.04 Å	0.035
3	O1-N2-C4-O5 -130°; N2-C4-O5-H13 -86°; N2-C4-C6-O7 77°; C4-C6-O7-H15 -64°; C4-C6-C8-C9 -171°; hydrogen bond O5-H···O7 2.11 Å; hydrogen bond O7-H···O3 2.19 Å	0.054
4	O1-N2-C4-O5 51°; N2-C4-O5-H13 -85°; N2-C4-C6-O7 77°; C4-C6-O7-H15 -67°; C4-C6-C8-C9 -59°; hydrogen bond O5-H···O7 2.11 Å; hydrogen bond O7-H···O1 2.25 Å	0.060
5	O1-N2-C4-O5 -168°; N2-C4-O5-H13 -23°; N2-C4-C6-O7 -71°; C4-C6-O7-H15 53°; C4-C6-C8-C9 -175°; hydrogen bond O5-H···O3 1.99 Å; hydrogen bond O7-H···O1 2.10 Å	0.071

### O=[N+]([O-])[C@H](O)[C@@H](O)C[C@H]1CO1

conformer	shape	relative energy (eV)
1	O1-N2-C4-O5 15°; N2-C4-O5-H13 -73°; N2-C4-C6-O7 71°; C4-C6-O7-H15 161°; C4-C6-C8-C9 -179°; hydrogen bond O5-H···O7 2.18 Å; hydrogen bond O7-H···O11 1.89 Å	0.000
2	O1-N2-C4-O5 15°; N2-C4-O5-H13 -66°; N2-C4-C6-O7 -74°; C4-C6-O7-H15 49°; C4-C6-C8-C9 80°; hydrogen bond O5-H···O11 1.80 Å; hydrogen bond O7-H···O3 2.03 Å	0.015
3	O1-N2-C4-O5 45°; N2-C4-O5-H13 -82°; N2-C4-C6-O7 76°; C4-C6-O7-H15 -67°; C4-C6-C8-C9 178°; hydrogen bond O5-H···O7 2.15 Å; hydrogen bond O7-H···O1 2.29 Å	0.043
4	O1-N2-C4-O5 -163°; N2-C4-O5-H13 -67°; N2-C4-C6-O7 74°; C4-C6-O7-H15 103°; C4-C6-C8-C9 -63°; hydrogen bond O7-H···O11 1.93 Å	0.057
5	O1-N2-C4-O5 -4°; N2-C4-O5-H13 12°; N2-C4-C6-O7 64°; C4-C6-O7-H15 52°; C4-C6-C8-C9 70°; hydrogen bond O5-H···O1 1.93 Å	0.063

### O=[N+]([O-])[C@H](O)[C@@H](O)C[C@@H]1CO1

conformer	shape	relative energy (eV)
1	O1-N2-C4-O5 15°; N2-C4-O5-H13 -72°; N2-C4-C6-O7 70°; C4-C6-O7-H15 157°; C4-C6-C8-C9 176°; hydrogen bond O5-H···O7 2.20 Å; hydrogen bond O7-H···O11 1.97 Å	0.000
2	O1-N2-C4-O5 -138°; N2-C4-O5-H13 -82°; N2-C4-C6-O7 76°; C4-C6-O7-H15 -65°; C4-C6-C8-C9 67°; hydrogen bond O5-H···O7 2.15 Å; hydrogen bond O7-H···O3 2.25 Å	0.077
3	O1-N2-C4-O5 48°; N2-C4-O5-H13 -83°; N2-C4-C6-O7 77°; C4-C6-O7-H15 -65°; C4-C6-C8-C9 -180°; hydrogen bond O5-H···O7 2.14 Å; hydrogen bond O7-H···O1 2.24 Å	0.080
4	O1-N2-C4-O5 -141°; N2-C4-O5-H13 -82°; N2-C4-C6-O7 75°; C4-C6-O7-H15 -65°; C4-C6-C8-C9 66°; hydrogen bond O5-H···O7 2.17 Å; hydrogen bond O7-H···O3 2.28 Å	0.091
5	O1-N2-C4-O5 -132°; N2-C4-O5-H13 -86°; N2-C4-C6-O7 82°; C4-C6-O7-H15 -66°; C4-C6-C8-C9 -50°; hydrogen bond O5-H···O7 2.08 Å; hydrogen bond O7-H···O3 2.25 Å	0.114